Geometry (computed, isolated molecules, Å, at the energy minimum)

33
C10H21NO
H 0.0299 -0.5269 -1.3456
H 0.6108 3.5930 -0.5962
H -1.4315 -3.0832 0.3222
H -2.5636 -2.8829 -1.0122
H 2.1226 -3.1617 -1.4587
C -0.8156 -0.3228 0.6031
H 2.7070 -1.7441 -1.9860
H -2.4020 -0.4201 -0.8396
H -1.1544 3.2782 1.0088
H 0.3611 3.5540 1.8753
H 2.9747 -1.8007 0.4116
H -1.8545 0.3825 2.3347
H 1.2756 -2.2319 0.5104
C 0.6050 2.6417 -0.0571
C 2.0010 -1.6587 -0.0697
H -0.3200 -1.0343 1.2716
C 1.6436 -0.1792 -0.0344
H -1.0138 1.7558 -1.1798
O -0.3335 1.6706 1.9917
C -1.3357 0.8136 1.4764
C -1.7043 -2.4367 -0.5132
H 1.8083 0.2066 0.9737
H 1.6444 2.4149 0.1850
C -0.1679 2.8522 1.2311
H 2.3401 0.3516 -0.6938
N 1.9621 -2.1635 -1.4442
C 0.2047 0.1069 -0.4738
C -2.0224 -1.0329 -0.0157
H -0.8701 -2.4333 -1.2150
C 0.0414 1.5523 -0.9689
H -2.8290 -1.0883 0.7213
H -2.0707 1.4050 0.9169
H 0.5569 1.6223 -1.9298
SMILES: CC[C@@H]1COCCC[C@H]1CCN

27
C11H16
C -0.8052 3.0997 0.0553
C -1.7208 -3.0126 -1.4666
H -1.3944 3.7013 -0.6228
H -0.6608 -2.9571 0.4056
C 0.8787 1.3917 0.4014
C 1.8371 0.3626 -0.1338
C -0.9571 3.2479 1.4285
H 2.0390 0.5682 -1.1871
C 0.0458 -1.3294 -0.7979
H 0.2195 2.0669 -1.5221
H -1.6626 3.9648 1.8233
H -2.0703 -4.0379 -1.3543
C -0.1899 2.4706 2.2909
C 0.7183 1.5524 1.7791
H 2.0883 -1.7668 -0.3024
C 1.3083 -1.0674 0.0094
H -0.2960 2.5837 3.3609
C 0.1059 2.1777 -0.4512
H 2.7878 0.4468 0.3959
H -1.5364 -2.8361 -2.5268
C -0.4630 -2.7557 -0.6502
H 1.1103 -1.2699 1.0656
H 0.3225 -3.4524 -0.9546
H 0.2440 -1.1237 -1.8552
H 1.3157 0.9537 2.4556
H -0.7375 -0.6316 -0.4903
H -2.5269 -2.3473 -1.1563
SMILES: CCCCCc1ccccc1

29
C10H16S3
C 1.1056 -1.0968 0.7190
H 2.5519 -1.1711 -2.4352
H 2.8749 0.0010 -1.1690
C -1.8316 1.4196 1.3730
H -2.0978 1.8675 2.3320
H -0.8526 -2.0646 -0.7013
H 0.1446 -0.5590 -2.4172
S -2.2403 -1.8982 1.2511
H 1.0169 1.3892 -0.2474
C -1.2647 -1.2263 -0.1464
H 1.1590 -2.5037 -0.9194
S -1.0785 1.8464 -1.2425
H 0.8461 -1.8637 1.4475
H -1.9598 -0.6828 -0.7834
H 0.1364 0.9308 2.1216
H -0.6195 3.1026 0.7384
H 1.8077 -0.4164 1.2130
S -1.2350 -0.8766 2.7593
H 1.1256 0.8755 -2.6659
H -2.3092 3.1963 0.2433
C -0.6960 0.4282 1.6187
C 0.2558 0.7489 -0.7092
H 2.7036 -2.2298 -0.1547
C -1.4705 2.5162 0.3845
C 2.1218 -0.6920 -1.5550
C -0.1580 -0.2907 0.3597
C 0.8777 0.0983 -1.9417
H -2.7090 0.8785 1.0149
C 1.7948 -1.7272 -0.4875
SMILES: C1CC[C@@]23CSS[C@@H]2CCS[C@@H]3C1

29
C10H16S3
H -2.0277 1.5791 0.0053
H -0.1226 -2.4709 2.5446
H -1.7478 -0.4051 -1.7634
H 1.8337 0.7200 -1.4366
C 0.0457 -0.1622 -0.5776
C -1.3356 1.4252 0.8360
H 1.6284 2.9014 -0.2321
H -0.8156 -3.5044 1.2955
C 0.8485 -2.2872 0.6008
C 0.7597 2.2543 -0.3603
H -1.9096 1.5187 1.7583
S 0.1328 -0.6564 -3.2628
C -0.6973 0.0490 0.7564
H 1.8846 0.5294 0.3066
S -1.7669 -1.3449 1.1831
H -0.6085 3.4671 0.7897
H 1.3349 -3.2463 0.4245
C 1.2363 0.8066 -0.5300
S 1.4707 -1.8290 -2.1433
H 0.2779 2.5835 -1.2831
H -0.9176 1.1344 -2.0742
H 0.3538 2.3606 1.7495
H 0.0744 0.0325 1.5328
H 1.5729 -1.6482 1.1064
C -0.7771 0.0833 -1.8400
C 0.3970 -1.6594 -0.7033
H -0.5280 -2.1665 -0.9867
C -0.2022 2.4553 0.8125
C -0.3948 -2.5197 1.4917
SMILES: C1CC[C@@]23CSS[C@H]2CCS[C@@H]3C1

29
C10H16S3
H 1.8232 0.0516 1.6672
C 0.7447 -0.1394 1.6926
C -1.2241 0.2067 -2.2270
H 0.5637 1.4105 -2.2142
C 0.5400 -1.6327 1.8910
H -1.5782 0.6634 -3.1521
H 0.9452 -1.9240 2.8628
S 0.6620 -1.9978 -0.8508
C 1.2694 -2.4029 0.7986
C 0.1510 0.4581 0.4035
H -1.6183 -0.7605 0.3662
S 0.0757 0.7763 3.1088
C -1.9167 0.8396 -1.0247
H -1.8003 1.9257 -1.0636
H 1.6198 2.0484 0.3493
H 0.0358 2.5511 -0.2616
H -2.9895 0.6489 -1.0692
H -1.8446 0.8030 1.1373
S 0.0762 2.6168 2.1072
C 0.2925 0.3546 -2.1348
C 0.8468 -0.1848 -0.8142
H 1.1148 -3.4752 0.9092
H -0.5215 -1.8787 1.8886
C -1.3697 0.2990 0.2958
H -1.4821 -0.8528 -2.2752
H 2.3430 -2.2115 0.8501
H 1.9188 0.0266 -0.7557
C 0.5427 1.9391 0.4801
H 0.7799 -0.1589 -2.9650
SMILES: C1CC[C@@]23CSS[C@H]2CCS[C@H]3C1